Geometry, computed (gas phase, Å, at the energy minimum)

**CN(Cc1ccco1)C(=O)CO, C8H11NO3**

Rotational constants (GHz): 1.848, 0.541, 0.487

23
CN(Cc1ccco1)C(=O)CO C8H11NO3
C 0.8303 0.0437 -1.5019
H -2.7749 2.4569 2.2481
H 1.7796 1.0782 0.5777
H -0.5214 -2.0002 0.2499
N 0.9485 -0.5915 -0.3136
H 0.6625 0.9310 -3.5149
C 0.4577 -0.7770 -2.7299
H 1.1771 -1.5899 -2.8621
H -0.5286 -1.2253 -2.5748
O 1.0226 1.2470 -1.6334
H 1.1477 -2.4169 0.6540
C 1.1662 0.2322 0.8714
H 1.7080 -0.3690 1.6012
O 0.4493 0.0490 -3.8559
C -1.9190 0.5059 2.6633
C -0.7957 1.8887 1.3268
H 0.6023 -2.5342 -1.0150
C 0.5111 -1.9580 -0.1003
H -0.4972 2.7287 0.7252
C -1.9845 1.7409 2.1118
C -0.1001 0.7331 1.4665
O -0.7774 -0.1298 2.2828
H -2.5641 -0.0434 3.3232

**CN(Cc1ccco1)C(=O)C[Si](C)(C)C, C11H19NO2Si**

Rotational constants (GHz): 0.808, 0.375, 0.338

34
CN(Cc1ccco1)C(=O)C[Si](C)(C)C C11H19NO2Si
H 0.1352 -3.8513 1.4429
C -1.5892 0.3370 0.5698
H -0.4515 3.2244 1.6082
Si -0.3663 -2.0536 -0.1984
O 1.6463 2.7221 0.1746
C -0.2530 -3.8110 0.4243
H -1.2325 -4.2915 0.4196
H 0.0028 1.5844 3.1828
H -1.6495 2.8591 0.3504
C 0.0734 0.8506 2.3802
H 0.4097 -4.4037 -0.2083
N -0.8571 1.2101 1.3291
C 1.3099 -1.2317 -0.1211
C 1.6864 2.5517 -2.0515
H 3.4943 2.7604 -0.7564
C -1.0062 -2.0114 -1.9451
C 0.3531 2.6185 -0.2609
H 1.2548 -0.1881 -0.4399
O -2.2043 0.7370 -0.4132
H -0.1639 -0.1224 2.7925
H 1.7336 -1.2612 0.8837
H -1.1776 -0.9805 -2.2557
C -1.5883 -1.1233 0.9151
H -1.3857 -1.3379 1.9622
H -0.5651 2.3896 -2.2063
H -0.2947 -2.4709 -2.6332
H -1.9538 -2.5449 -2.0318
C 2.4377 2.6800 -0.9317
C -0.7026 2.5563 0.7850
H 1.1026 0.8382 2.0169
H 2.0069 -1.7425 -0.7880
C 0.3238 2.5075 -1.6128
H -2.5839 -1.4990 0.6774
H 2.0545 2.4982 -3.0602

**CN(Cc1ccco1)C(=O)Cc1ccc(Cl)cc1, C14H14ClNO2**

Rotational constants (GHz): 0.547, 0.272, 0.212

32
CN(Cc1ccco1)C(=O)Cc1ccc(Cl)cc1 C14H14ClNO2
C 1.2258 2.7773 0.0873
C -0.1262 -3.3157 1.2429
C 0.5015 0.8281 1.2821
H 3.3146 3.2729 0.2734
C 0.6969 -3.2841 0.1673
C -1.8940 0.7726 -0.3034
H -2.9583 -1.4056 -1.0633
H -2.1871 -2.4051 1.4461
C 1.7938 0.6276 1.7517
H 0.0818 -3.7840 2.1882
H -0.4339 -0.1216 -3.1459
C 2.7951 1.5154 1.3827
C 2.5226 2.5945 0.5539
H -1.8126 2.6268 0.6628
H -0.1977 1.3958 -2.2861
H 1.6774 -3.6782 -0.0243
H 0.6113 -0.0721 -1.7169
C -1.9157 -1.3774 -1.3633
C -1.1182 -2.2131 -0.4268
H 2.0232 -0.2106 2.3928
C -1.2049 2.1037 -0.0735
C -1.3119 -2.6112 0.8558
C 0.2018 1.9027 0.4439
Cl 4.4101 1.2680 1.9578
H -1.8216 -1.7564 -2.3799
N -1.4747 0.0158 -1.3590
O -2.7604 0.3773 0.4636
C -0.3038 0.3236 -2.1609
H 1.0139 3.6119 -0.5692
H -1.1847 2.7070 -0.9811
H -0.2769 0.1304 1.5651
O 0.1128 -2.6165 -0.8638

**CN(Cc1ccco1)C(=O)Cc1ccco1, C12H13NO3**

Rotational constants (GHz): 0.689, 0.488, 0.331

29
CN(Cc1ccco1)C(=O)Cc1ccco1 C12H13NO3
C 0.1225 -3.2599 0.2216
C 0.8008 1.7874 3.0738
O 1.2429 2.0125 1.8084
H 0.8234 -3.8711 0.7584
C -0.3242 2.7473 -0.8889
C -1.2257 -3.1346 0.2539
H 2.1361 1.6176 -0.4948
C 1.2817 0.9491 -0.3718
H 1.0329 -0.7800 -2.5131
H -0.0668 -0.9723 1.5417
H 0.9814 2.5750 3.7812
H 0.5153 3.4057 -0.6733
H 1.5823 -0.0422 -0.6919
H -0.9790 2.7184 -0.0163
C -1.5580 -2.1433 -0.7254
H -1.8994 -3.6803 0.8900
H -0.8873 3.1189 -1.7373
H -2.5330 -1.7731 -0.9886
C 0.2981 -0.0098 1.8574
C 0.9287 0.9029 1.0760
C -0.5559 0.6369 -2.0277
C -0.0422 -0.7625 -2.3471
O -1.6017 1.0243 -2.5255
N 0.1907 1.4272 -1.2087
C -0.3852 -1.7452 -1.2796
H -0.2169 0.1357 4.0482
H -0.5326 -1.0364 -3.2783
C 0.2148 0.5696 3.1643
O 0.6564 -2.4177 -0.7064